**Isomers of C4H9NO2S, calculated (gas phase, 298.15 K, ±0.8 kJ/mol)**

isomer: enthalpy above the lowest of these (kJ/mol)
COC/C(=N\O)SC: 10
COC/C(=N/O)SC: 0